## Bond dissociation enthalpy by substituent (calculated, isolated molecules, 298.15 K, from a machine-learned potential, ±2 kJ/mol)

| substituent | molecule | product | bond dissociation enthalpy (kJ/mol) |
| --- | --- | --- | --- |
| dimethylphosphino | C#Cc1ccc(P(C)C)[nH]1 | C#Cc1c[c]c(P(C)C)[nH]1 + [H] | 498 |
| tert-butyl | C#Cc1ccc(C(C)(C)C)[nH]1 | C#Cc1c[c]c(C(C)(C)C)[nH]1 + [H] | 498 |
| aminomethyl | C#Cc1ccc(CN)[nH]1 | C#Cc1c[c]c(CN)[nH]1 + [H] | 500 |
| isopropyl | C#Cc1ccc(C(C)C)[nH]1 | C#Cc1c[c]c(C(C)C)[nH]1 + [H] | 500 |
| ethyl | C#Cc1ccc(CC)[nH]1 | C#Cc1c[c]c(CC)[nH]1 + [H] | 500 |
| methyl | C#Cc1ccc(C)[nH]1 | C#Cc1c[c]c(C)[nH]1 + [H] | 500 |
| hydroxymethyl | C#Cc1ccc(CO)[nH]1 | C#Cc1c[c]c(CO)[nH]1 + [H] | 500 |
| H | C#Cc1ccc[nH]1 | C#Cc1c[c]c[nH]1 + [H] | 500 |